Calculated geometry and vibrations (gas phase, Å, at the energy minimum)

**C=CC[Si](C)(C)N(C(=O)n1ncnn1)c1nncn1C(C)=O, C11H16N8O2Si**

38
C=CC[Si](C)(C)N(C(=O)n1ncnn1)c1nncn1C(C)=O C11H16N8O2Si
C -0.09 -4.65 -1.96
C -1.02 -3.76 -1.62
C -0.92 -2.82 -0.45
Si -0.46 -1.11 -1.03
C 1.29 -1.09 -1.64
C -1.65 -0.41 -2.26
N -0.43 -0.04 0.43
C -1.61 0.18 1.07
O -2.66 -0.35 0.80
N -1.57 1.16 2.14
N -2.40 1.12 3.17
C -2.09 2.23 3.80
N -1.12 2.95 3.17
N -0.81 2.25 2.11
C 0.78 0.33 1.01
N 1.33 -0.27 2.02
N 2.51 0.40 2.32
C 2.61 1.39 1.48
N 1.56 1.40 0.59
C 1.21 2.39 -0.36
C 1.96 3.68 -0.22
O 0.38 2.17 -1.19
H -0.21 -5.29 -2.82
H 0.81 -4.78 -1.36
H -1.91 -3.67 -2.24
H -1.87 -2.76 0.08
H -0.16 -3.16 0.25
H 1.38 -1.82 -2.45
H 1.57 -0.12 -2.04
H 2.00 -1.38 -0.87
H -1.38 0.62 -2.50
H -2.67 -0.43 -1.87
H -1.62 -1.00 -3.18
H -2.55 2.54 4.72
H 3.42 2.09 1.44
H 1.60 4.37 -0.98
H 3.03 3.53 -0.35
H 1.79 4.10 0.77

Harmonic vibrations (cm^-1): 27, 30, 36, 44, 59, 65, 71, 81, 100, 110, 122, 144, 156, 162, 169, 178, 188, 200, 206, 216, 237, 254, 274, 342, 368, 387, 394, 412, 485, 530, 563, 585, 591, 658, 665, 676, 691, 699, 709, 715, 717, 750, 765, 783, 816, 835, 843, 864, 880, 900, 922, 937, 946, 980, 991, 1008, 1021, 1034, 1049, 1053, 1062, 1126, 1140, 1190, 1200, 1221, 1229, 1261, 1277, 1289, 1293, 1312, 1321, 1327, 1353, 1388, 1406, 1415, 1442, 1459, 1464, 1466, 1469, 1478, 1479, 1490, 1491, 1532, 1575, 1682, 1805, 1812, 3032, 3037, 3037, 3056, 3098, 3113, 3121, 3129, 3131, 3140, 3141, 3147, 3180, 3236, 3280, 3299
Zero-point energy: 7.769 eV
Entropy at 298.15 K (vibrations below 60 cm^-1 counted as 60): 677.7 J/(mol K)
Rotational constants (GHz): 0.391, 0.225, 0.185

**CN[C@](C(C)=O)(N(CC#N)[C@H]1CNC[C@H](Br)C1)[P@](C)COC, C14H26BrN4O2P**

48
CN[C@](C(C)=O)(N(CC#N)[C@H]1CNC[C@H](Br)C1)[P@](C)COC C14H26BrN4O2P
C -0.18 2.69 -1.94
N 0.59 1.51 -2.31
C 0.73 0.46 -1.32
C 1.81 -0.49 -1.85
C 1.77 -1.93 -1.44
O 2.69 -0.06 -2.58
N -0.53 -0.23 -1.10
C -1.34 -0.48 -2.28
C -1.35 -1.89 -2.70
N -1.34 -3.00 -3.02
C -1.16 -0.36 0.20
C -2.14 0.77 0.53
N -2.76 0.63 1.85
C -3.40 -0.66 2.03
C -2.50 -1.85 1.72
Br -1.11 -1.99 3.12
C -1.85 -1.72 0.36
P 1.41 1.21 0.32
C 2.85 2.13 -0.33
C 2.37 -0.17 1.14
O 2.98 0.36 2.30
C 2.10 0.36 3.41
H 0.19 3.22 -1.06
H -1.21 2.41 -1.74
H -0.17 3.38 -2.78
H 1.49 1.71 -2.72
H 2.79 -2.32 -1.40
H 1.23 -2.49 -2.20
H 1.26 -2.09 -0.49
H -2.37 -0.17 -2.12
H -0.94 0.12 -3.10
H -0.37 -0.32 0.95
H -1.62 1.72 0.50
H -2.94 0.80 -0.21
H -2.06 0.76 2.57
H -4.25 -0.72 1.33
H -3.79 -0.73 3.04
H -3.04 -2.79 1.81
H -1.15 -2.53 0.17
H -2.66 -1.82 -0.37
H 3.48 2.35 0.53
H 3.43 1.56 -1.06
H 2.53 3.07 -0.77
H 1.72 -1.02 1.39
H 3.18 -0.52 0.50
H 2.63 0.83 4.23
H 1.82 -0.65 3.69
H 1.19 0.93 3.20

Harmonic vibrations (cm^-1): 19, 40, 49, 56, 60, 65, 72, 101, 120, 136, 139, 148, 153, 168, 174, 192, 200, 203, 209, 212, 219, 231, 237, 260, 277, 293, 332, 335, 349, 360, 368, 376, 387, 407, 456, 469, 483, 522, 540, 559, 590, 614, 672, 694, 714, 738, 760, 780, 847, 860, 878, 886, 893, 905, 915, 936, 943, 955, 963, 973, 991, 1006, 1033, 1054, 1069, 1115, 1126, 1135, 1142, 1158, 1164, 1179, 1183, 1196, 1215, 1217, 1228, 1244, 1251, 1296, 1308, 1313, 1318, 1328, 1334, 1345, 1348, 1364, 1376, 1382, 1393, 1397, 1434, 1459, 1463, 1470, 1472, 1474, 1476, 1477, 1478, 1479, 1482, 1489, 1492, 1497, 1502, 1504, 1511, 1529, 1738, 2282, 2997, 3003, 3012, 3012, 3013, 3020, 3036, 3038, 3054, 3066, 3068, 3076, 3089, 3091, 3100, 3105, 3109, 3114, 3126, 3128, 3131, 3134, 3146, 3166, 3514, 3564
Zero-point energy: 10.992 eV
Entropy at 298.15 K (vibrations below 60 cm^-1 counted as 60): 716.8 J/(mol K)
Rotational constants (GHz): 0.271, 0.183, 0.146

**CN[C@](C(C)=O)(N(CC#N)[C@H]1CNC[C@H](Br)C1)[P@@](C)COC, C14H26BrN4O2P**

48
CN[C@](C(C)=O)(N(CC#N)[C@H]1CNC[C@H](Br)C1)[P@@](C)COC C14H26BrN4O2P
C 2.12 0.50 -1.52
N 1.54 0.89 -0.24
C 1.13 -0.08 0.72
C 2.25 -1.14 0.82
C 3.61 -0.69 1.27
O 2.03 -2.30 0.56
N -0.19 -0.70 0.49
C -0.56 -1.77 1.40
C -1.84 -1.48 2.10
N -2.83 -1.24 2.63
C -0.72 -0.79 -0.86
C -0.26 -2.00 -1.69
N -0.78 -1.98 -3.05
C -2.23 -1.89 -3.08
C -2.81 -0.74 -2.27
Br -2.38 0.96 -3.17
C -2.25 -0.73 -0.86
P 0.93 0.75 2.45
C 2.20 2.09 2.45
C -0.55 1.78 2.10
O -0.43 2.59 0.94
C -1.63 3.30 0.68
H 2.91 -0.23 -1.37
H 2.58 1.38 -1.97
H 1.41 0.09 -2.25
H 0.89 1.66 -0.29
H 4.35 -1.43 0.96
H 3.86 0.30 0.88
H 3.62 -0.63 2.36
H 0.19 -1.89 2.17
H -0.65 -2.73 0.90
H -0.39 0.12 -1.37
H -0.60 -2.92 -1.22
H 0.82 -2.05 -1.72
H -0.39 -1.20 -3.56
H -2.57 -1.84 -4.11
H -2.64 -2.81 -2.65
H -3.89 -0.76 -2.27
H -2.59 0.14 -0.30
H -2.66 -1.61 -0.36
H 3.18 1.69 2.70
H 2.25 2.61 1.51
H 1.91 2.78 3.24
H -1.42 1.12 2.02
H -0.70 2.42 2.99
H -2.46 2.61 0.53
H -1.47 3.87 -0.22
H -1.87 3.97 1.51

Harmonic vibrations (cm^-1): 20, 34, 44, 55, 61, 80, 86, 93, 110, 112, 130, 146, 156, 169, 175, 184, 191, 206, 213, 225, 232, 238, 257, 267, 276, 289, 318, 329, 339, 349, 365, 384, 385, 427, 438, 468, 483, 507, 528, 566, 589, 618, 698, 701, 712, 723, 753, 776, 833, 868, 878, 884, 895, 899, 908, 921, 938, 943, 955, 981, 1003, 1012, 1026, 1060, 1065, 1113, 1131, 1135, 1141, 1150, 1160, 1183, 1184, 1196, 1197, 1215, 1218, 1234, 1263, 1278, 1295, 1309, 1319, 1329, 1342, 1347, 1356, 1358, 1386, 1386, 1391, 1394, 1425, 1458, 1459, 1465, 1470, 1472, 1474, 1477, 1480, 1484, 1491, 1492, 1495, 1501, 1507, 1510, 1517, 1542, 1759, 2284, 2981, 3004, 3010, 3014, 3022, 3032, 3042, 3045, 3056, 3065, 3071, 3079, 3096, 3107, 3111, 3112, 3117, 3123, 3125, 3125, 3130, 3141, 3157, 3166, 3504, 3556
Zero-point energy: 10.993 eV
Entropy at 298.15 K (vibrations below 60 cm^-1 counted as 60): 716.5 J/(mol K)
Rotational constants (GHz): 0.302, 0.161, 0.149